## Conformers (computed, gas phase, atoms numbered as in the SMILES, hydrogens last, ±0.4 kJ/mol)

### O=S(=O)(CCn1ccc(/C=N\O)n1)[C@@H]1CCNC1

conformer,shape,energy above the lowest (kJ/mol)
1,O1-S2-C4-C5 -31°; S2-C4-C5-N6 -64°; C4-C5-N6-C7 113°; C8-C9-C10-N11 -178°; C10-N11-O12-H26 -3°; hydrogen bond O12-H···N13 1.80 Å,0.0
2,O1-S2-C4-C5 -127°; S2-C4-C5-N6 -78°; C4-C5-N6-C7 112°; C8-C9-C10-N11 -1°; C10-N11-O12-H26 180°,2.1
3,O1-S2-C4-C5 54°; S2-C4-C5-N6 87°; C4-C5-N6-C7 68°; C8-C9-C10-N11 -2°; C10-N11-O12-H26 179°,5.1
4,O1-S2-C4-C5 -59°; S2-C4-C5-N6 -78°; C4-C5-N6-C7 110°; C8-C9-C10-N11 1°; C10-N11-O12-H26 180°,7.0
5,O1-S2-C4-C5 -62°; S2-C4-C5-N6 -175°; C4-C5-N6-C7 123°; C8-C9-C10-N11 -1°; C10-N11-O12-H26 -180°,8.2

### O[C@@H]1C[C@H]1c1ccccc1

conformer,shape,energy above the lowest (kJ/mol)
1,H11-O1-C2-C3 -73°; C3-C4-C5-C6 -149°,0.0
2,H11-O1-C2-C3 -76°; C3-C4-C5-C6 130°,2.8
3,H11-O1-C2-C3 146°; C3-C4-C5-C6 128°,3.7